## Conformers of CN(C)NC(=O)NC(N)=O, computed (isolated molecules, atoms numbered as in the SMILES, hydrogens last, machine-learned potential, ±0.1 kcal/mol)

conformer	shape	relative energy (kcal/mol)
1	C1-N2-N4-C5 138°; N2-N4-C5-O6 166°; N4-C5-N7-C8 -176°; C5-N7-C8-N9 0°; N7-C8-N9-H19 -180°; hydrogen bond N9-H···O6 1.92 Å	0.00
2	C1-N2-N4-C5 63°; N2-N4-C5-O6 1°; N4-C5-N7-C8 -179°; C5-N7-C8-N9 -1°; N7-C8-N9-H19 1°; hydrogen bond N9-H···O6 1.92 Å	4.86
3	C1-N2-N4-C5 84°; N2-N4-C5-O6 7°; N4-C5-N7-C8 180°; C5-N7-C8-N9 -6°; N7-C8-N9-H19 10°; hydrogen bond N9-H···O6 1.93 Å	6.18
4	C1-N2-N4-C5 -69°; N2-N4-C5-O6 -179°; N4-C5-N7-C8 179°; C5-N7-C8-N9 1°; N7-C8-N9-H19 -2°; hydrogen bond N9-H···O6 1.91 Å	6.68